Calculated conformers (gas phase, atoms numbered as in the SMILES, hydrogens last, machine-learned potential, ±0.1 kcal/mol):

N#Cc1ccc(C2=C[C@H]2C2CCC2)cc1:

{"conformer": "1", "shape": "C5-C6-C7-C8 0°; C8-C9-C10-C11 157°", "delta_e_kcal_per_mol": 0.00}
{"conformer": "2", "shape": "C5-C6-C7-C8 -1°; C8-C9-C10-C11 152°", "delta_e_kcal_per_mol": 0.20}
{"conformer": "3", "shape": "C5-C6-C7-C8 -8°; C8-C9-C10-C11 145°", "delta_e_kcal_per_mol": 0.70}
{"conformer": "4", "shape": "C5-C6-C7-C8 0°; C8-C9-C10-C11 -79°", "delta_e_kcal_per_mol": 0.93}

N#Cc1ccc(C2=C[C@H]2[C@H]2CO2)cc1:

{"conformer": "1", "shape": "C5-C6-C7-C8 9°; C8-C9-C10-C11 57°", "delta_e_kcal_per_mol": 0.00}
{"conformer": "2", "shape": "C5-C6-C7-C8 2°; C8-C9-C10-C11 -173°", "delta_e_kcal_per_mol": 0.77}